**Conformers of C[C@]1(B(O)O)CN[C@@H](NO)C1, computed (gas phase, atoms numbered as in the SMILES, hydrogens last, ±0.004 eV)**

conformer: shape | energy above the lowest (eV)
- 1: C1-C2-B3-O4 -71°; C2-B3-O4-H15 179°; C2-B3-O5-H16 0°; N7-C8-N9-O10 -65°; C8-N9-O10-H22 -126° | 0.000
- 2: C1-C2-B3-O4 -99°; C2-B3-O4-H15 174°; C2-B3-O5-H16 -177°; N7-C8-N9-O10 -65°; C8-N9-O10-H22 123° | 0.083
- 3: C1-C2-B3-O4 61°; C2-B3-O4-H15 177°; C2-B3-O5-H16 175°; N7-C8-N9-O10 64°; C8-N9-O10-H22 -77° | 0.097
- 4: C1-C2-B3-O4 -35°; C2-B3-O4-H15 -177°; C2-B3-O5-H16 175°; N7-C8-N9-O10 -74°; C8-N9-O10-H22 86° | 0.136